Computed bond dissociation enthalpies of C#CC(C)Br (isolated molecules, 298.15 K, from a machine-learned potential, ±1.7 kJ/mol)

| bond | radicals formed | bond dissociation enthalpy (kJ/mol) |
| --- | --- | --- |
| C-C | [C]#C + C[CH]Br | 505.2 |
| C-C | C#C[CH]Br + methyl radical, [CH3] | 330.8 |
| C-Br | C#C[CH]C + bromine atom, [Br] | 238.5 |
| C-H | [C]#CC(C)Br + hydrogen atom, [H] | 559.3 |
| C-H | C#C[C](C)Br + hydrogen atom, [H] | 363.0 |
| C-H | C#CC([CH2])Br + hydrogen atom, [H] | 419.7 |